Calculated conformers (gas phase, atoms numbered as in the SMILES, hydrogens last, ±0.4 kJ/mol)

CN[C@@](O)(c1nnon1)c1nn(B(O)O)nc1Cl:

| conformer | shape | energy above the lowest (kJ/mol) |
| --- | --- | --- |
| 1 | C1-N2-C3-O4 59°; N2-C3-O4-H23 -139°; N2-C3-C5-N6 -46°; N2-C3-C10-N11 131°; N11-N12-B13-O14 -1°; hydrogen bond O4-H···N11 2.12 Å | 0.0 |
| 2 | C1-N2-C3-O4 58°; N2-C3-O4-H23 -129°; N2-C3-C5-N6 -44°; N2-C3-C10-N11 126°; N11-N12-B13-O14 180°; hydrogen bond O4-H···N11 2.07 Å | 1.0 |
| 3 | C1-N2-C3-O4 55°; N2-C3-O4-H23 -126°; N2-C3-C5-N6 164°; N2-C3-C10-N11 121°; N11-N12-B13-O14 -1°; hydrogen bond O4-H···N11 2.10 Å | 1.8 |
| 4 | C1-N2-C3-O4 -74°; N2-C3-O4-H23 -43°; N2-C3-C5-N6 68°; N2-C3-C10-N11 -5°; N11-N12-B13-O14 1° | 7.3 |
| 5 | C1-N2-C3-O4 -173°; N2-C3-O4-H23 53°; N2-C3-C5-N6 92°; N2-C3-C10-N11 10°; N11-N12-B13-O14 0° | 9.3 |

CN/C(O)=C(/Br)c1ccc(OCOC)c(NC)n1:

| conformer | shape | energy above the lowest (kJ/mol) |
| --- | --- | --- |
| 1 | C1-N2-C3-O4 20°; N2-C3-O4-H23 178°; C3-C5-C7-C8 -178°; C9-C10-O11-C12 15°; C10-O11-C12-O13 -74°; hydrogen bond N2-H···N18 1.89 Å | 0.0 |
| 2 | C1-N2-C3-O4 -20°; N2-C3-O4-H23 -178°; C3-C5-C7-C8 179°; C9-C10-O11-C12 4°; C10-O11-C12-O13 176°; hydrogen bond N2-H···N18 1.89 Å | 9.0 |
| 3 | C1-N2-C3-O4 -16°; N2-C3-O4-H23 -179°; C3-C5-C7-C8 -180°; C9-C10-O11-C12 -86°; C10-O11-C12-O13 74°; hydrogen bond N2-H···N18 1.88 Å | 15.6 |
| 4 | C1-N2-C3-O4 -18°; N2-C3-O4-H23 -179°; C3-C5-C7-C8 180°; C9-C10-O11-C12 -16°; C10-O11-C12-O13 76°; hydrogen bond N2-H···N18 1.91 Å | 21.1 |
| 5 | C1-N2-C3-O4 60°; N2-C3-O4-H23 23°; C3-C5-C7-C8 169°; C9-C10-O11-C12 -15°; C10-O11-C12-O13 73°; hydrogen bond N2-H···N18 1.89 Å | 23.7 |